Reaction enthalpies from bond strengths, computed (isolated molecules, 298.15 K, bond dissociation enthalpies in kcal/mol, machine-learned potential, ±0.6 kcal/mol):

CC(=O)COC(=O)c1cccc(Br)c1 + hydrogen fluoride, F -> CC(=O)CF + O=C(O)c1cccc(Br)c1: ΔH 4.2 kcal/mol
  broken: C-O in CC(=O)COC(=O)c1cccc(Br)c1 82.6, F-H in hydrogen fluoride, F 136.3
  formed: C-F in CC(=O)CF 104.7, O-H in O=C(O)c1cccc(Br)c1 110.0